## Reaction enthalpies from bond strengths (computed, gas phase, 298.15 K, bond dissociation enthalpies in kcal/mol, ±0.5 kcal/mol)

CCC1C(=O)OCC1C(=O)OC + [H][H] -> CO + CCC1C(=O)OCC1C=O; broken O-C in CCC1C(=O)OCC1C(=O)OC 102.4, H-H in [H][H] 104.1; formed O-H in CO 104.7, C-H in CCC1C(=O)OCC1C=O 89.8; ΔH 206.5 - 194.5 = 12.0 kcal/mol

C#Cc1cc(OC(C)=O)no1 + Br -> CBr + C#Cc1cc(OC=O)no1; broken C-C in C#Cc1cc(OC(C)=O)no1 95.2, Br-H in Br 87.2; formed C-Br in CBr 70.2, C-H in C#Cc1cc(OC=O)no1 99.0; ΔH 182.4 - 169.2 = 13.2 kcal/mol

CS(=O)C(=CC(N)=O)C1CC1 + Cl -> CS(=O)C(=CCl)C1CC1 + NC=O; broken C-C in CS(=O)C(=CC(N)=O)C1CC1 98.7, Cl-H in Cl 103.0; formed C-Cl in CS(=O)C(=CCl)C1CC1 94.5, C-H in NC=O 93.8; ΔH 201.7 - 188.3 = 13.4 kcal/mol